# Calculated bond dissociation enthalpy by substituent (gas phase, 298.15 K, from a machine-learned potential, ±0.5 kcal/mol)

substituent,molecule,product,bond dissociation enthalpy (kcal/mol)
amino,NC(=O)COC(=O)C(N)N,[NH]C(N)C(=O)OCC(N)=O + [H],101.3
cyclopropyl,NC(=O)COC(=O)C(N)C1CC1,[NH]C(C(=O)OCC(N)=O)C1CC1 + [H],101.4
dimethylamino,CN(C)C(N)C(=O)OCC(N)=O,CN(C)C([NH])C(=O)OCC(N)=O + [H],101.4
carbamoyl,NC(=O)COC(=O)C(N)C(N)=O,[NH]C(C(N)=O)C(=O)OCC(N)=O + [H],102.6
hydroxymethyl,NC(=O)COC(=O)C(N)CO,[NH]C(CO)C(=O)OCC(N)=O + [H],102.7
mercapto,NC(=O)COC(=O)C(N)S,[NH]C(S)C(=O)OCC(N)=O + [H],104.1
methoxy,COC(N)C(=O)OCC(N)=O,COC([NH])C(=O)OCC(N)=O + [H],104.2
chloro,NC(=O)COC(=O)C(N)Cl,[NH]C(Cl)C(=O)OCC(N)=O + [H],107.4

substituent,molecule,product,bond dissociation enthalpy (kcal/mol)
methoxycarbonyl,CNc1cccc(C(=O)OC)c1,CNc1[c]ccc(C(=O)OC)c1 + [H],112.9
formyl,CNc1cccc(C=O)c1,CNc1[c]ccc(C=O)c1 + [H],113.0
ethynyl,C#Cc1cccc(NC)c1,C#Cc1cc[c]c(NC)c1 + [H],113.0
methylsulfonyl,CNc1cccc(S(C)(=O)=O)c1,CNc1[c]ccc(S(C)(=O)=O)c1 + [H],113.1
cyano,CNc1cccc(C#N)c1,CNc1[c]ccc(C#N)c1 + [H],113.2
hydroxymethyl,CNc1cccc(CO)c1,CNc1[c]ccc(CO)c1 + [H],113.2
acetamido,CNc1cccc(NC(C)=O)c1,CNc1[c]ccc(NC(C)=O)c1 + [H],113.5
methoxy,CNc1cccc(OC)c1,CNc1[c]ccc(OC)c1 + [H],114.0

substituent,molecule,product,bond dissociation enthalpy (kcal/mol)
4-aminophenyl,CC#Cc1cccc(-c2ccc(N)cc2)c1,CC#Cc1[c]c(-c2ccc(N)cc2)ccc1 + [H],113.5
4-cyanophenyl,CC#Cc1cccc(-c2ccc(C#N)cc2)c1,CC#Cc1[c]c(-c2ccc(C#N)cc2)ccc1 + [H],113.7
H,propynylbenzene (CC#Cc1ccccc1),CC#Cc1[c]cccc1 + [H],113.7
4-nitrophenyl,CC#Cc1cccc(-c2ccc([N+](=O)[O-])cc2)c1,CC#Cc1[c]c(-c2ccc([N+](=O)[O-])cc2)ccc1 + [H],113.8
2-furyl,CC#Cc1cccc(-c2ccco2)c1,CC#Cc1[c]c(-c2ccco2)ccc1 + [H],113.9
formyl,CC#Cc1cccc(C=O)c1,CC#Cc1[c]c(C=O)ccc1 + [H],114.5
methylsulfonyl,CC#Cc1cccc(S(C)(=O)=O)c1,CC#Cc1[c]c(S(C)(=O)=O)ccc1 + [H],115.4